Calculated conformers (isolated molecules, atoms numbered as in the SMILES, hydrogens last, ±0.1 kcal/mol)

c1ccc2cc(S[C@@H]3CS[C@H]4CCS[C@H]43)ccc2c1

conformer: shape, relative energy (kcal/mol)
- 1: C5-C6-S7-C8 -123°; C6-S7-C8-C9 -178°, 0.00
- 2: C5-C6-S7-C8 108°; C6-S7-C8-C9 -56°, 0.26
- 3: C5-C6-S7-C8 -81°; C6-S7-C8-C9 -52°, 0.64
- 4: C5-C6-S7-C8 91°; C6-S7-C8-C9 66°, 1.25

CC(=O)/C(COC(F)(F)F)=N/O

- 1: C1-C2-C4-C5 177°; C2-C4-C5-O6 -100°; C4-C5-O6-C7 -177°; C5-O6-C7-F8 -60°; C4-N11-O12-H18 179°, 0.00
- 2: C1-C2-C4-C5 -175°; C2-C4-C5-O6 98°; C4-C5-O6-C7 -178°; C5-O6-C7-F8 -59°; C4-N11-O12-H18 -180°, 0.01
- 3: C1-C2-C4-C5 -173°; C2-C4-C5-O6 113°; C4-C5-O6-C7 -82°; C5-O6-C7-F8 -61°; C4-N11-O12-H18 -180°, 0.03
- 4: C1-C2-C4-C5 173°; C2-C4-C5-O6 -111°; C4-C5-O6-C7 81°; C5-O6-C7-F8 59°; C4-N11-O12-H18 179°, 0.04

CC(=O)/C(COC(F)(F)F)=N\O

- 1: C1-C2-C4-C5 120°; C2-C4-C5-O6 -62°; C4-C5-O6-C7 171°; C5-O6-C7-F8 -61°; C4-N11-O12-H18 -179°, 0.00
- 2: C1-C2-C4-C5 -141°; C2-C4-C5-O6 58°; C4-C5-O6-C7 75°; C5-O6-C7-F8 54°; C4-N11-O12-H18 180°, 0.05
- 3: C1-C2-C4-C5 -125°; C2-C4-C5-O6 59°; C4-C5-O6-C7 77°; C5-O6-C7-F8 54°; C4-N11-O12-H18 179°, 0.20
- 4: C1-C2-C4-C5 123°; C2-C4-C5-O6 -59°; C4-C5-O6-C7 -78°; C5-O6-C7-F8 66°; C4-N11-O12-H18 -180°, 0.22

CC(=O)CCC(=N)N(C)C

- 1: C1-C2-C4-C5 -168°; C2-C4-C5-C6 -174°; C4-C5-C6-N7 -110°; C5-C6-N8-C9 35°, 0.00
- 2: C1-C2-C4-C5 -117°; C2-C4-C5-C6 66°; C4-C5-C6-N7 89°; C5-C6-N8-C9 179°, 0.21
- 3: C1-C2-C4-C5 108°; C2-C4-C5-C6 -61°; C4-C5-C6-N7 108°; C5-C6-N8-C9 -178°, 0.37
- 4: C1-C2-C4-C5 162°; C2-C4-C5-C6 -75°; C4-C5-C6-N7 109°; C5-C6-N8-C9 -177°, 0.39

Cc1ccc([P@@H]CCF)cc1

- 1: C4-C5-P6-C7 82°; C5-P6-C7-C8 54°; P6-C7-C8-F9 -179°, 0.00
- 2: C4-C5-P6-C7 94°; C5-P6-C7-C8 179°; P6-C7-C8-F9 -63°, 1.13
- 3: C4-C5-P6-C7 -74°; C5-P6-C7-C8 -67°; P6-C7-C8-F9 -59°, 1.41
- 4: C4-C5-P6-C7 93°; C5-P6-C7-C8 -97°; P6-C7-C8-F9 61°, 1.66
- 5: C4-C5-P6-C7 -73°; C5-P6-C7-C8 167°; P6-C7-C8-F9 63°, 2.22

NCOCCl

- 1: H6-N1-C2-O3 -58°; N1-C2-O3-C4 175°; C2-O3-C4-Cl5 72°, 0.00
- 2: H6-N1-C2-O3 -92°; N1-C2-O3-C4 -59°; C2-O3-C4-Cl5 -71°, 0.89
- 3: H6-N1-C2-O3 -96°; N1-C2-O3-C4 170°; C2-O3-C4-Cl5 70°, 3.75
- 4: H6-N1-C2-O3 60°; N1-C2-O3-C4 -179°; C2-O3-C4-Cl5 180°, 4.30